Calculated geometry and vibrations (gas phase, Å, at the energy minimum)

COC(=O)/C=C\C=C\C(N)=O, C7H9NO3:

20
C7H9NO3
H 2.268 0.313 3.474
H 2.730 -0.742 -0.690
H -2.981 -0.067 0.235
C -3.070 -0.278 -1.820
O 0.596 0.511 1.491
N -3.522 0.100 -0.592
C 1.731 -0.450 -0.403
C 1.613 0.173 0.931
H 2.382 1.915 2.728
H -4.512 0.233 -0.497
H 0.929 -1.134 -2.195
H -1.368 -1.082 -2.875
C 0.705 -0.662 -1.246
C -1.627 -0.607 -1.938
C 2.830 0.925 2.774
H 3.871 0.988 3.067
O 2.832 0.322 1.476
H -0.926 0.185 -0.100
O -3.797 -0.324 -2.797
C -0.686 -0.320 -1.024

Harmonic vibrations (cm^-1): 30, 44, 70, 119, 142, 156, 185, 199, 265, 270, 335, 370, 394, 507, 532, 559, 611, 670, 751, 767, 843, 900, 918, 931, 998, 1035, 1041, 1088, 1134, 1186, 1216, 1226, 1258, 1297, 1317, 1392, 1447, 1482, 1497, 1508, 1625, 1642, 1690, 1752, 1768, 3066, 3148, 3159, 3183, 3185, 3211, 3215, 3609, 3744
Zero-point energy: 98.2 kcal/mol
Entropy at 298.15 K (vibrations below 60 cm^-1 counted as 60): 454.8 J/(mol K)
Rotational constants (GHz): 3.255, 0.400, 0.359

COC(=O)/C=C/C=C/C1CCC1, C10H14O2:

26
C10H14O2
O -0.435 3.013 -2.693
H 0.771 -2.084 1.857
H -0.346 -3.901 3.503
H 0.930 3.902 -4.731
C -1.022 -3.278 1.520
C 0.693 2.684 -2.415
C 1.496 4.300 -3.893
C 0.418 -0.138 0.121
H -2.114 -3.793 3.438
H 0.919 5.090 -3.419
H -1.948 -1.329 3.034
H -0.425 -1.427 3.941
O 1.784 3.262 -2.953
H 2.459 4.671 -4.222
C -0.300 -1.920 1.729
C 1.074 1.624 -1.467
C -0.542 -0.829 0.756
C -1.187 -3.378 3.050
H -0.907 1.156 -1.024
H 1.460 -0.370 0.314
H -1.582 -0.584 0.552
C 0.132 0.919 -0.823
H 2.129 1.444 -1.317
H -0.478 -4.062 0.998
H -1.984 -3.122 1.030
C -0.994 -1.849 3.115

Harmonic vibrations (cm^-1): 30, 55, 64, 74, 132, 151, 166, 212, 213, 238, 278, 320, 393, 428, 477, 524, 649, 728, 737, 785, 803, 844, 893, 914, 940, 942, 952, 975, 992, 1031, 1039, 1052, 1095, 1161, 1176, 1186, 1205, 1215, 1223, 1245, 1257, 1258, 1266, 1284, 1284, 1313, 1329, 1339, 1403, 1478, 1482, 1492, 1496, 1508, 1517, 1667, 1699, 1775, 3056, 3057, 3064, 3065, 3070, 3118, 3123, 3125, 3136, 3146, 3147, 3166, 3178, 3197
Zero-point energy: 138.7 kcal/mol
Entropy at 298.15 K (vibrations below 60 cm^-1 counted as 60): 473.8 J/(mol K)
Rotational constants (GHz): 4.844, 0.234, 0.231

COC(=O)/C=C\C=C/C1CCC1, C10H14O2:

26
C10H14O2
H 1.084 -1.086 5.492
H -1.830 1.779 -4.654
H 2.430 -2.261 5.524
C -1.151 0.456 -0.647
H 1.476 -0.106 -0.398
H -0.205 2.954 -2.491
H -2.303 -0.066 -3.033
C -1.247 0.122 -3.224
H -1.087 -0.198 1.343
H 2.659 -0.938 1.458
O -0.129 -1.027 3.213
C 1.545 -1.933 4.990
C -1.043 1.451 -3.980
C -0.583 0.774 -1.981
C -0.928 2.150 -2.610
H -0.093 1.462 -4.511
H 0.493 0.616 -2.021
C -0.518 -0.013 0.445
C 0.902 -0.295 0.501
H -0.789 -0.782 -3.621
H -2.221 0.627 -0.563
H -1.902 2.491 -2.259
C 1.026 -1.111 2.868
O 2.000 -1.556 3.688
C 1.596 -0.772 1.553
H 0.819 -2.739 4.917

Harmonic vibrations (cm^-1): 23, 45, 46, 79, 138, 152, 172, 182, 215, 262, 354, 364, 372, 488, 491, 612, 666, 710, 767, 786, 792, 823, 847, 904, 913, 940, 950, 980, 1001, 1032, 1040, 1041, 1065, 1104, 1174, 1186, 1206, 1216, 1226, 1244, 1254, 1258, 1266, 1273, 1282, 1295, 1346, 1406, 1470, 1482, 1488, 1492, 1496, 1508, 1516, 1641, 1685, 1770, 3057, 3060, 3063, 3070, 3084, 3118, 3121, 3130, 3137, 3144, 3172, 3177, 3207, 3221
Zero-point energy: 139.1 kcal/mol
Entropy at 298.15 K (vibrations below 60 cm^-1 counted as 60): 469.2 J/(mol K)
Rotational constants (GHz): 4.068, 0.281, 0.274